Geometry of CC(C)(C)CC(O)(O)Br, C6H13BrO2, calculated (isolated molecules, Å, at the energy minimum)

Rotational constants (GHz): 1.716, 0.731, 0.634

22
C6H13BrO2
C -1.328 -0.067 -1.245
C -0.374 0.612 -0.259
C 0.023 1.971 -0.842
C -1.093 0.839 1.067
C 0.939 -0.183 -0.122
C 0.982 -1.503 0.633
O 2.108 -2.252 0.328
O -0.111 -2.265 0.389
Br 1.128 -1.130 2.639
H -1.674 -1.027 -0.874
H -2.195 0.573 -1.411
H -0.839 -0.227 -2.207
H -0.865 2.578 -1.022
H 0.547 1.852 -1.792
H 0.674 2.517 -0.158
H -1.965 1.472 0.896
H -0.449 1.336 1.792
H -1.435 -0.097 1.505
H 1.706 0.454 0.322
H 1.279 -0.440 -1.129
H 2.867 -1.864 0.771
H 0.078 -3.151 0.718